Relaxed molecules, calculated positions (Å). Atoms in the order of the SMILES, hydrogens last

atom x y z
S1 0.705 2.053 -2.616
C2 0.207 1.342 -1.196
N3 -0.097 2.122 -0.112
C4 -0.567 1.710 1.150
C5 0.038 2.215 2.301
C6 -0.430 1.862 3.559
C7 -1.498 0.981 3.665
Cl8 -2.070 0.516 5.229
C9 -2.115 0.470 2.531
C10 -1.659 0.848 1.274
N11 0.087 0.012 -1.027
C12 0.448 -0.947 -2.041
C13 0.113 -2.415 -1.736
C14 1.419 -2.798 -2.468
C15 1.924 -1.357 -2.229
H16 0.160 3.085 -0.238
H17 0.885 2.881 2.206
H18 0.036 2.252 4.451
H19 -2.956 -0.199 2.631
H20 -2.163 0.490 0.387
H21 -0.050 -0.338 -0.092
H22 0.026 -0.621 -2.988
H23 0.202 -2.616 -0.666
H24 -0.833 -2.808 -2.099
H25 2.003 -3.616 -2.056
H26 1.238 -2.986 -3.525
H27 2.462 -1.281 -1.284
H28 2.484 -0.856 -3.011

Bonds of each atom but hydrogen, with their lengths:
S1: C2 1.664
C2: S1 1.664, N3 1.370, N11 1.346
N3: C2 1.370, C4 1.408, H16 1.005
C4: N3 1.408, C5 1.395, C10 1.397
C5: C4 1.395, C6 1.388, H17 1.082
C6: C5 1.388, C7 1.389, H18 1.079
C7: C6 1.389, Cl8 1.729, C9 1.388
Cl8: C7 1.729
C9: C7 1.388, C10 1.390, H19 1.079
C10: C4 1.397, C9 1.390, H20 1.081
N11: C2 1.346, C12 1.442, H21 1.008
C12: N11 1.442, C13 1.536, C15 1.543, H22 1.087
C13: C12 1.536, C14 1.545, H23 1.092, H24 1.087
C14: C13 1.545, C15 1.546, H25 1.086, H26 1.089
C15: C12 1.543, C14 1.546, H27 1.090, H28 1.084

Double bond: S1=C2
Aromatic bonds: C4:C5, C4:C10, C5:C6, C6:C7, C7:C9, C9:C10

SMILES: S=C(Nc1ccc(Cl)cc1)NC1CCC1


atom x y z
N1 1.641 1.387 -0.194
C2 1.321 0.484 0.886
N3 0.026 -0.169 0.826
C4 -0.978 0.164 1.671
O5 -2.093 -0.321 1.639
C6 -0.236 -1.178 -0.192
Si7 -1.070 -0.496 -1.746
H8 1.711 0.903 -1.079
H9 0.937 2.106 -0.290
H10 1.354 1.034 1.823
H11 2.094 -0.285 0.919
H12 -0.679 0.925 2.408
H13 -0.898 -1.926 0.245
H14 0.707 -1.672 -0.438
H15 -0.072 0.189 -2.596
H16 -2.114 0.469 -1.369
H17 -1.648 -1.614 -2.517

Bonds of each atom but hydrogen, with their lengths:
N1: C2 1.444, H8 1.011, H9 1.011
C2: N1 1.444, N3 1.452, H10 1.087, H11 1.091
N3: C2 1.452, C4 1.354, C6 1.457
C4: N3 1.354, O5 1.216, H12 1.101
O5: C4 1.216
C6: N3 1.457, Si7 1.891, H13 1.090, H14 1.093
Si7: C6 1.891, H15 1.479, H16 1.471, H17 1.476

Double bond: C4=O5

SMILES: NCN(C=O)C[SiH3]


atom x y z
C1 -0.583 1.324 -1.641
C2 -0.505 -0.112 -1.136
C3 0.088 -1.035 -2.194
C4 0.302 -0.175 0.133
N5 0.128 -1.318 1.051
C6 -0.339 0.027 1.443
C7 0.410 0.603 2.618
O8 1.754 0.179 2.625
H9 -1.173 1.386 -2.554
H10 -1.033 1.980 -0.897
H11 0.416 1.702 -1.862
H12 -1.520 -0.454 -0.898
H13 1.092 -0.703 -2.461
H14 0.160 -2.060 -1.833
H15 -0.518 -1.033 -3.100
H16 1.340 0.126 0.039
H17 -0.655 -1.886 0.747
H18 -1.410 0.200 1.440
H19 -0.095 0.306 3.544
H20 0.413 1.692 2.569
H21 1.729 -0.750 2.366

Bonds of each atom but hydrogen, with their lengths:
C1: C2 1.524, H9 1.089, H10 1.089, H11 1.091
C2: C1 1.524, C3 1.524, C4 1.505, H12 1.097
C3: C2 1.524, H13 1.091, H14 1.089, H15 1.090
C4: C2 1.505, N5 1.476, C6 1.472, H16 1.085
N5: C4 1.476, C6 1.477, H17 1.014
C6: C4 1.472, N5 1.477, C7 1.508, H18 1.085
C7: C6 1.508, O8 1.409, H19 1.096, H20 1.090
O8: C7 1.409, H21 0.965

SMILES: CC(C)[C@@H]1N[C@H]1CO